Computed electron affinities of radicals (gas phase, 298.15 K, from a machine-learned potential, ±2 kJ/mol)

radical: anion; electron affinity (kJ/mol)
[CH2]C(=O)NCOC(=O)C(O)OC(C)=O: [CH2-]C(=O)NCOC(=O)C(O)OC(C)=O; 233
CC(=O)[N]COC(=O)C(O)OC(C)=O: CC(=O)[N-]COC(=O)C(O)OC(C)=O; 334
CC(=O)NCOC(=O)[C](O)OC(C)=O: CC(=O)NCOC(=O)[C-](O)OC(C)=O; 165
[CH2]C(=O)OC(O)C(=O)OCNC(C)=O: [CH2-]C(=O)OC(O)C(=O)OCNC(C)=O; 262
CN(C)[C]1CCC(S)C1=O: CN(C)[C-]1CCC(S)C1=O; 143
CN(C)C1CC[C](S)C1=O: CN(C)C1CC[C-](S)C1=O; 176
CN(C)C1CCC([S])C1=O: CN(C)C1CCC([S-])C1=O; 250
[O]c1ccc([N+](=O)[O-])cc1: O=[N+]([O-])c1ccc([O-])cc1; 322
[NH]C(=O)c1nnsn1: [NH-]C(=O)c1nnsn1; 335
[C]#CCC(C)=Cc1ccc([N+](=O)[O-])cc1: [C-]#CCC(C)=Cc1ccc([N+](=O)[O-])cc1; 331
[CH2]C(=O)OC(COC)c1ccccc1: [CH2-]C(=O)OC(COC)c1ccccc1; 193
[CH2]S(=O)(=O)c1ccc(CN)cc1: [CH2-]S(=O)(=O)c1ccc(CN)cc1; 232
CS(=O)(=O)c1ccc(C[NH])cc1: CS(=O)(=O)c1ccc(C[NH-])cc1; 142